Relaxed molecules, computed positions (bohr). Atoms in the order of the SMILES, hydrogens last

N#CCC(=O)C(=O)CC(F)F

{"atoms": ["N", "C", "C", "C", "O", "C", "O", "C", "C", "F", "F", "H", "H", "H", "H", "H"],
 "positions": [[7.56, -4.15, 1.385], [6.099, -2.787, 0.505], [4.272, -1.062, -0.619], [1.661, -1.35, 0.527], [1.12, -2.819, 2.175], [-0.353, 0.407, -0.599], [0.206, 1.784, -2.331], [-2.954, 0.217, 0.53], [-4.6, 2.405, -0.24], [-3.752, 4.545, 0.892], [-6.988, 1.993, 0.595], [4.889, 0.89, -0.386], [4.146, -1.374, -2.651], [-3.807, -1.552, -0.097], [-2.836, 0.12, 2.582], [-4.663, 2.739, -2.266]]}

Angles: N1–C2–C3 180°, C2–C3–C4 112°, C3–C4–O5 125°, C3–C4–C6 115°, O5–C4–C6 121°, C4–C6–O7 119°, C4–C6–C8 116°, O7–C6–C8 124°, C6–C8–C9 112°, C8–C9–F10 109°, C8–C9–F11 109°, F10–C9–F11 107°

S/C=C\c1cccc(Oc2ccccc2)c1

{"atoms": ["S", "C", "C", "C", "C", "C", "C", "C", "O", "C", "C", "C", "C", "C", "C", "C", "H", "H", "H", "H", "H", "H", "H", "H", "H", "H", "H", "H"],
 "positions": [[5.949, 0.298, 0.012], [5.82, -1.921, -2.434], [3.937, -3.448, -3.181], [1.36, -3.616, -2.165], [0.2, -5.983, -1.972], [-2.24, -6.194, -1.03], [-3.568, -4.062, -0.263], [-2.428, -1.708, -0.488], [-3.859, 0.357, 0.17], [-2.611, 2.445, 1.105], [-3.197, 4.779, 0.069], [-2.063, 6.94, 1.043], [-0.344, 6.763, 3.021], [0.222, 4.407, 4.047], [-0.914, 2.237, 3.102], [0.002, -1.466, -1.454], [3.734, -0.252, 1.1], [7.62, -2.046, -3.395], [4.397, -4.775, -4.671], [1.226, -7.654, -2.55], [-3.117, -8.033, -0.878], [-5.462, -4.186, 0.485], [-4.529, 4.871, -1.476], [-2.513, 8.761, 0.239], [0.543, 8.444, 3.764], [1.54, 4.257, 5.6], [-0.513, 0.401, 3.903], [0.807, 0.393, -1.709]]}

Angles: S1–C2–C3 131°, C2–C3–C4 128°, C3–C4–C5 119°, C3–C4–C16 122°, C5–C4–C16 119°, C4–C5–C6 120°, C5–C6–C7 121°, C6–C7–C8 119°, C7–C8–O9 117°, C7–C8–C16 121°, O9–C8–C16 122°, C8–O9–C10 118°, O9–C10–C11 118°, O9–C10–C15 121°, C11–C10–C15 121°, C10–C11–C12 119°, C11–C12–C13 120°, C12–C13–C14 120°, C13–C14–C15 120°, C10–C15–C14 119°, C4–C16–C8 120°